Geometry, computed (isolated molecules, Å, at the energy minimum)

C#CC/C=C/C=C/C=C\c1ccc(C#N)cc1, C16H13N

30
C16H13N
C 0.39 -4.03 -3.28
C -0.66 -4.22 -2.72
C -1.93 -4.44 -2.04
C -2.29 -3.37 -1.05
C -1.57 -2.28 -0.78
C -1.96 -1.28 0.19
C -1.24 -0.17 0.45
C -1.67 0.83 1.40
C -0.99 1.93 1.79
C 0.38 2.31 1.41
C 1.41 1.37 1.29
C 2.69 1.77 0.93
C 2.96 3.12 0.70
C 4.28 3.54 0.33
N 5.35 3.88 0.03
C 1.94 4.07 0.84
C 0.67 3.66 1.20
H 1.32 -3.86 -3.78
H -1.90 -5.41 -1.53
H -2.72 -4.52 -2.79
H -3.23 -3.53 -0.52
H -0.63 -2.12 -1.31
H -2.89 -1.45 0.72
H -0.32 -0.01 -0.09
H -2.66 0.69 1.81
H -1.50 2.63 2.44
H 1.22 0.33 1.50
H 3.49 1.05 0.84
H 2.16 5.12 0.68
H -0.11 4.40 1.32

Rotational constants (GHz): 0.728, 0.170, 0.141

C#CC/C=C/C=C\C=C/c1ccc(C#N)cc1, C16H13N

30
C16H13N
C -5.67 0.59 -0.54
C -5.16 1.68 -0.45
C -4.53 2.99 -0.35
C -3.05 2.95 -0.14
C -2.31 1.84 -0.04
C -0.87 1.87 0.16
C -0.06 0.80 0.30
C -0.51 -0.58 0.35
C 0.27 -1.67 0.35
C 1.73 -1.73 0.21
C 2.44 -0.89 -0.67
C 3.82 -0.98 -0.79
C 4.52 -1.92 -0.03
C 5.94 -2.02 -0.15
N 7.09 -2.09 -0.24
C 3.83 -2.78 0.83
C 2.45 -2.68 0.94
H -6.13 -0.36 -0.62
H -5.00 3.54 0.47
H -4.75 3.56 -1.26
H -2.57 3.92 -0.06
H -2.80 0.88 -0.12
H -0.42 2.86 0.20
H 1.00 0.98 0.43
H -1.58 -0.74 0.44
H -0.21 -2.63 0.50
H 1.90 -0.19 -1.29
H 4.35 -0.34 -1.47
H 4.37 -3.51 1.41
H 1.92 -3.35 1.60

Rotational constants (GHz): 1.643, 0.135, 0.127

C#CC/C=C/C=C/C=C/c1ccncc1, C14H13N

28
C14H13N
C -0.00 -6.07 -1.12
C -0.81 -5.39 -1.71
C -1.79 -4.57 -2.41
C -1.72 -3.10 -2.08
C -0.86 -2.54 -1.22
C -0.84 -1.12 -0.94
C 0.02 -0.55 -0.07
C 0.05 0.87 0.20
C 0.91 1.43 1.07
C 1.00 2.85 1.40
C 0.20 3.84 0.82
C 0.36 5.16 1.20
N 1.25 5.57 2.11
C 2.01 4.63 2.67
C 1.93 3.28 2.35
H 0.71 -6.67 -0.62
H -1.67 -4.70 -3.48
H -2.80 -4.94 -2.18
H -2.44 -2.48 -2.60
H -0.15 -3.17 -0.70
H -1.55 -0.50 -1.47
H 0.74 -1.17 0.45
H -0.67 1.48 -0.33
H 1.62 0.79 1.59
H -0.55 3.59 0.07
H -0.25 5.93 0.76
H 2.73 4.97 3.40
H 2.58 2.57 2.84

Rotational constants (GHz): 2.635, 0.145, 0.138

C#CC/C=C/C=C/C=C\c1ccncc1, C14H13N

28
C14H13N
C -2.56 -4.21 -1.04
C -2.63 -3.49 -2.00
C -2.71 -2.59 -3.15
C -2.04 -1.26 -2.96
C -1.40 -0.87 -1.85
C -0.77 0.43 -1.71
C -0.11 0.82 -0.61
C 0.49 2.13 -0.48
C 1.24 2.59 0.54
C 1.69 1.83 1.71
C 2.12 0.50 1.65
C 2.54 -0.14 2.81
N 2.58 0.45 4.01
C 2.19 1.72 4.06
C 1.75 2.45 2.96
H -2.51 -4.86 -0.20
H -2.26 -3.09 -4.02
H -3.76 -2.44 -3.41
H -2.11 -0.58 -3.80
H -1.34 -1.55 -1.00
H -0.85 1.11 -2.56
H -0.04 0.14 0.23
H 0.27 2.83 -1.28
H 1.53 3.63 0.52
H 2.15 -0.03 0.70
H 2.88 -1.16 2.77
H 2.22 2.19 5.04
H 1.45 3.48 3.08

Rotational constants (GHz): 1.117, 0.216, 0.186

C#CC/C=C/C=C\C=C\c1ccncc1, C14H13N

28
C14H13N
C -1.78 -2.09 -3.36
C -2.39 -2.64 -2.48
C -3.13 -3.31 -1.41
C -2.79 -2.83 -0.03
C -1.88 -1.89 0.26
C -1.59 -1.47 1.62
C -0.70 -0.53 1.99
C 0.14 0.24 1.11
C 1.01 1.16 1.55
C 1.89 1.98 0.73
C 2.00 1.86 -0.66
C 2.87 2.69 -1.35
N 3.64 3.62 -0.77
C 3.53 3.74 0.55
C 2.69 2.96 1.33
H -1.25 -1.62 -4.15
H -4.20 -3.17 -1.58
H -2.95 -4.38 -1.47
H -3.33 -3.31 0.78
H -1.34 -1.42 -0.55
H -2.16 -1.98 2.40
H -0.59 -0.33 3.05
H 0.05 0.06 0.04
H 1.07 1.33 2.62
H 1.42 1.13 -1.20
H 2.96 2.60 -2.42
H 4.16 4.49 1.01
H 2.66 3.10 2.40

Rotational constants (GHz): 1.126, 0.221, 0.185

C(=C/C=C/C1CC1)/C=C/C1CC1, C12H16

28
C12H16
C 0.40 2.08 0.42
C -0.32 2.01 -0.71
C -0.61 0.81 -1.47
C -1.35 0.82 -2.59
C -1.71 -0.37 -3.40
C -2.98 -1.13 -3.07
C -1.63 -1.75 -2.83
C 1.04 0.96 1.10
C 1.74 1.10 2.23
C 2.38 0.00 2.99
C 1.60 -0.72 4.06
C 1.98 -1.43 2.79
H 0.54 3.05 0.89
H -0.74 2.93 -1.10
H -0.20 -0.13 -1.12
H -1.74 1.77 -2.94
H -1.50 -0.28 -4.45
H -3.58 -1.49 -3.89
H -3.53 -0.80 -2.21
H -1.32 -1.87 -1.81
H -1.32 -2.55 -3.50
H 0.94 -0.02 0.66
H 1.85 2.09 2.65
H 3.43 0.17 3.23
H 0.57 -0.44 4.18
H 2.12 -0.99 4.97
H 1.19 -1.64 2.09
H 2.76 -2.18 2.84

Rotational constants (GHz): 1.664, 0.328, 0.285